Enthalpies of isomers (computed, isolated molecules, 298.15 K)

C11H12N6O2S2 (±0.3 kcal/mol):

isomer,ΔH relative to the lowest isomer listed (kcal/mol)
NS(=O)(=O)c1c(/C=N/c2nnns2)ncc2c1CCCC2,0.0
NS(=O)(=O)c1c(/C=N\c2nnns2)ncc2c1CCCC2,2.3

C6H13ClOSi (±0.19 kcal/mol):

isomer,ΔH relative to the lowest isomer listed (kcal/mol)
C[Si](C)(C)/C=C(\O)CCl,0.0
C[Si](C)(C)/C=C(/O)CCl,1.7

C3H6OS (±0.2 kcal/mol):

isomer,ΔH relative to the lowest isomer listed (kcal/mol)
C/C(O)=C/S,0.0
C=C(O)CS,5.4
CC(=S)CO,9.8

C14H16N6O4 (±0.3 kcal/mol):

isomer,ΔH relative to the lowest isomer listed (kcal/mol)
C#C[C@]1(N/C=N\O)OC[C@H](N)[C@@H](COc2cc3n[nH]cc3cn2)O1,0.0
C#C[C@]1(N/C=N\O)OC[C@H](N)[C@H](COc2cc3n[nH]cc3cn2)O1,0.3
C#C[C@]1(N/C=N\O)OC[C@@H](N)[C@H](COc2cc3n[nH]cc3cn2)O1,0.8
C#C[C@]1(N/C=N/O)OC[C@H](N)[C@@H](COc2cc3n[nH]cc3cn2)O1,4.4

C6H8O2 (±0.18 kcal/mol):

isomer,ΔH relative to the lowest isomer listed (kcal/mol)
CC(=O)/C=C/[C@H]1CO1,0.0
CC(=O)/C=C\[C@H]1CO1,1.4

C4H8O2 (±0.16 kcal/mol):

isomer,ΔH relative to the lowest isomer listed (kcal/mol)
CO/C=C/CO,0.0
CO/C=C\CO,2.4